Computed conformers (isolated molecules, atoms numbered as in the SMILES, hydrogens last, from a machine-learned potential, ±0.1 kcal/mol)

CC(=O)c1nccnc1CC(=O)c1cnccn1:

{"conformer": "1", "shape": "C1-C2-C4-N5 0°; N8-C9-C10-C11 114°; C9-C10-C11-O12 -18°; C10-C11-C13-C14 -176°", "delta_e_kcal_per_mol": 0.00}
{"conformer": "2", "shape": "C1-C2-C4-N5 3°; N8-C9-C10-C11 -115°; C9-C10-C11-O12 18°; C10-C11-C13-C14 173°", "delta_e_kcal_per_mol": 0.01}
{"conformer": "3", "shape": "C1-C2-C4-N5 15°; N8-C9-C10-C11 -19°; C9-C10-C11-O12 118°; C10-C11-C13-C14 175°", "delta_e_kcal_per_mol": 1.82}

CC(=O)c1nccnc1NC(=O)c1cncnn1:

{"conformer": "1", "shape": "C1-C2-C4-N5 0°; N8-C9-N10-C11 0°; C9-N10-C11-O12 0°; N10-C11-C13-C14 180°; hydrogen bond N10-H···O3 1.86 Å", "delta_e_kcal_per_mol": 0.00}
{"conformer": "2", "shape": "C1-C2-C4-N5 -46°; N8-C9-N10-C11 141°; C9-N10-C11-O12 6°; N10-C11-C13-C14 -175°", "delta_e_kcal_per_mol": 0.03}

CC(=O)c1ncn[nH]1:

{"conformer": "1", "shape": "C1-C2-C4-N5 0°", "delta_e_kcal_per_mol": 0.00}
{"conformer": "2", "shape": "C1-C2-C4-N5 -180°", "delta_e_kcal_per_mol": 6.93}

CC(=O)c1ncnc(C(F)F)n1:

{"conformer": "1", "shape": "C1-C2-C4-N5 -180°; N7-C8-C9-F10 121°", "delta_e_kcal_per_mol": 0.00}
{"conformer": "2", "shape": "C1-C2-C4-N5 0°; N7-C8-C9-F10 -60°", "delta_e_kcal_per_mol": 0.08}
{"conformer": "3", "shape": "C1-C2-C4-N5 -179°; N7-C8-C9-F10 -59°", "delta_e_kcal_per_mol": 0.54}
{"conformer": "4", "shape": "C1-C2-C4-N5 0°; N7-C8-C9-F10 -120°", "delta_e_kcal_per_mol": 0.74}

CC(=O)c1ncnc(C)n1:

{"conformer": "1", "shape": "C1-C2-C4-N5 0°", "delta_e_kcal_per_mol": 0.00}
{"conformer": "2", "shape": "C1-C2-C4-N5 -180°", "delta_e_kcal_per_mol": 0.15}

CC(=O)c1ncnc(S[C@H]2CCS[C@H]3CCCCN[C@@H]3C2)n1:

{"conformer": "1", "shape": "C1-C2-C4-N5 2°; N7-C8-S9-C10 179°; C8-S9-C10-C11 156°", "delta_e_kcal_per_mol": 0.00}
{"conformer": "2", "shape": "C1-C2-C4-N5 -17°; N7-C8-S9-C10 174°; C8-S9-C10-C11 164°", "delta_e_kcal_per_mol": 2.33}
{"conformer": "3", "shape": "C1-C2-C4-N5 -2°; N7-C8-S9-C10 177°; C8-S9-C10-C11 81°", "delta_e_kcal_per_mol": 4.15}
{"conformer": "4", "shape": "C1-C2-C4-N5 -1°; N7-C8-S9-C10 -179°; C8-S9-C10-C11 75°", "delta_e_kcal_per_mol": 4.24}
{"conformer": "5", "shape": "C1-C2-C4-N5 -6°; N7-C8-S9-C10 -180°; C8-S9-C10-C11 76°", "delta_e_kcal_per_mol": 4.37}